Cube of single atoms of F and Li, Li9F9, calculated

Start (Å):
Li 1.59 0.12 0.03
F 3.40 -0.01 -0.07
Li 3.60 1.49 -0.07
F 3.59 3.21 -0.07
Li 2.23 3.61 -0.06
F 0.63 3.56 -0.02
Li 0.03 2.38 -0.04
F 0.07 -0.02 2.57
Li 2.48 -0.01 3.62
F 3.49 0.49 3.61
Li 3.55 2.30 3.63
F 3.18 3.64 3.53
Li 1.56 3.57 3.48
F 0.02 3.25 3.53
Li 0.11 1.70 3.59
F 3.57 0.08 1.75
Li 3.61 3.53 1.70
F 0.07 3.54 1.80

Relaxed: Li9F9
Energy released: 611 kcal/mol, ±2%

Relaxed positions (Å):
Li (1.07, 1.19, 0.98); F (2.13, 1.22, -0.47); Li (3.74, 1.56, 0.21); F (3.59, 3.32, 0.07); Li (2.19, 2.97, -1.06); F (0.76, 3.94, -1.18); Li (0.23, 4.02, 0.38); F (1.13, -0.07, 2.21); Li (2.84, -0.19, 2.58); F (2.78, 0.26, 4.30); Li (3.54, 1.78, 3.83); F (2.85, 3.39, 3.54); Li (1.06, 3.12, 3.50); F (0.19, 1.92, 4.30); Li (0.95, 0.41, 3.99); F (3.74, 1.29, 1.98); Li (2.98, 3.27, 1.75); F (1.01, 3.02, 1.60)

* * *

Heart of single atoms of Be, Be20

Start (Å):
Be (0.08, 1.82, 0.04); Be (0.88, 3.36, 0.05); Be (2.35, 4.21, 0.19); Be (4.04, 4.09, 0.02); Be (5.35, 2.94, -0.01); Be (5.70, 1.25, 0.03); Be (5.25, -0.25, -0.05); Be (4.04, -1.61, -0.06); Be (2.90, -2.83, 0.00); Be (1.55, -3.93, 0.09); Be (0.34, -5.30, 0.09); Be (-1.45, -3.97, 0.06); Be (-2.75, -2.90, 0.07); Be (-3.96, -1.69, -0.05); Be (-5.25, -0.43, 0.03); Be (-5.70, 1.44, 0.02); Be (-5.27, 3.02, 0.03); Be (-4.01, 4.20, -0.02); Be (-2.22, 4.30, -0.00); Be (-0.81, 3.31, 0.07)

Relaxed: Be20
Energy released: 1640 kJ/mol, ±2%

* * *

Pair of linked rings of single atoms of H, O and Si, Si8H8O8

Start (Å):
Si 2.58 0.01 -0.13
O 2.12 1.26 0.01
H 1.25 2.18 -0.10
Si 0.04 2.42 0.04
O -1.34 2.31 -0.02
H -2.14 1.23 -0.01
Si -2.43 -0.02 -0.06
O -2.05 -1.32 0.06
H -1.32 -2.31 0.08
Si 0.09 -2.47 -0.14
O 1.11 -2.15 -0.03
H 2.15 -1.25 -0.06
Si 5.25 0.02 0.10
O 4.67 -0.07 1.19
H 3.80 0.00 2.16
Si 2.64 -0.04 2.51
O 1.34 0.04 2.20
H 0.39 -0.07 1.23
Si 0.24 0.01 -0.05
O 0.48 0.10 -1.26
H 1.35 -0.01 -2.29
Si 2.69 0.02 -2.46
O 3.78 0.07 -2.09
H 4.70 0.01 -1.40

Relaxed: Si8H8O8
Energy released: 78.2 eV, ±2%

* * *

Spring of single atoms of Zn, Zn25

Start (Å):
Zn 3.87 -0.00 0.01
Zn 3.02 2.15 0.42
Zn 1.05 3.55 0.97
Zn -1.41 3.49 1.54
Zn -3.12 1.91 2.00
Zn -3.74 -0.31 2.50
Zn -2.81 -2.53 3.00
Zn -0.72 -3.62 3.57
Zn 1.57 -3.30 4.13
Zn 3.26 -1.75 4.57
Zn 3.80 0.76 5.05
Zn 2.59 2.91 5.51
Zn 0.39 3.52 6.14
Zn -1.87 3.21 6.54
Zn -3.51 1.43 7.11
Zn -3.59 -0.88 7.57
Zn -2.32 -2.88 7.96
Zn -0.08 -3.84 8.56
Zn 2.15 -3.01 9.06
Zn 3.57 -1.07 9.58
Zn 3.50 1.36 10.04
Zn 2.01 3.19 10.58
Zn -0.40 3.78 11.08
Zn -2.49 2.81 11.58
Zn -3.74 0.80 12.25

Relaxed: Zn25
Energy released: 339 kcal/mol, ±2%

Heated to 2200 K, 1.5 ps at each temperature: Zn18 and 7 Zn

* * *

Star of single atoms of Na, Na20

Start (Å):
Na (-0.85, 6.65, -0.08); Na (-1.73, 4.27, 0.02); Na (-2.52, 1.58, 0.06); Na (-3.26, -0.87, 0.01); Na (-4.03, -3.50, 0.07); Na (-4.79, -5.98, 0.02); Na (-2.41, -5.38, -0.08); Na (-0.32, -3.73, -0.00); Na (1.83, -2.11, -0.04); Na (4.11, -0.60, 0.03); Na (6.20, 0.95, -0.03); Na (8.36, 2.48, -0.09); Na (4.04, 2.78, 0.09); Na (1.35, 2.86, -0.07); Na (-4.00, 2.87, -0.01); Na (-6.68, 2.99, -0.07); Na (-6.26, 0.88, 0.03); Na (2.51, -5.37, 0.09); Na (4.64, -6.92, -0.09); Na (4.14, -3.49, -0.09)

Relaxed: Na20
Energy released: 274 kcal/mol, ±2%

Relaxed positions (Å):
Na (1.15, 2.94, 2.40); Na (-0.43, 3.79, -0.90); Na (-1.04, 0.97, 0.91); Na (-2.67, 0.90, -2.08); Na (-3.84, -2.57, -2.17); Na (-2.97, -4.38, 0.85); Na (-0.91, -4.93, -2.13); Na (-0.88, -2.03, -0.37); Na (-0.75, -1.76, -3.82); Na (1.25, -0.93, 2.61); Na (4.80, -0.16, -1.71); Na (4.19, 0.95, 1.85); Na (3.36, 3.42, -0.56); Na (1.61, 0.42, -0.98); Na (-3.65, 2.94, 0.74); Na (-2.15, 1.50, 3.87); Na (-4.00, -0.73, 1.14); Na (2.30, -2.94, -2.02); Na (1.01, -4.53, 1.07); Na (3.98, -2.50, 1.06)

Heated to 2200 K, 1.5 ps at each temperature: Na9, Na3, 2 Na2 and 4 Na

* * *

Star of single atoms of O and Si, Si10O11

Start (Å):
O -0.02 5.62 -0.06
Si -0.55 4.06 -0.04
O -1.09 2.53 -0.05
Si -1.38 1.02 -0.04
O -1.96 -0.56 -0.03
Si -2.58 -2.05 0.05
O -3.02 -3.64 -0.07
Si -1.56 -3.27 0.06
O -0.13 -2.34 0.01
Si 1.13 -1.27 -0.09
O 2.46 -0.45 -0.00
Si 3.79 0.65 0.01
O 5.08 1.53 0.09
Si 2.44 1.78 -0.02
O 0.79 1.79 0.06
Si -2.40 1.74 -0.06
O -3.99 1.70 -0.10
Si -3.75 0.57 0.02
O 1.51 -3.20 -0.07
Si 2.79 -4.15 0.08
O 2.53 -2.16 -0.02

Relaxed: Si10O11
Energy released: 8284 kJ/mol, ±2%

Relaxed positions (Å):
O (0.00, 4.88, 0.74); Si (-0.35, 3.43, 0.52); O (-1.61, 2.64, 1.13); Si (-1.71, -0.68, 2.55); O (-2.99, -1.54, 1.45); Si (-2.92, -2.65, 0.18); O (-1.32, -2.73, -0.07); Si (0.29, -2.82, -0.23); O (0.96, -1.34, -0.06); Si (2.03, -0.54, -0.99); O (3.09, 2.15, -0.31); Si (4.20, 1.02, 0.24); O (3.47, -0.40, -0.23); Si (1.74, 1.80, -1.20); O (0.43, 2.36, -0.38); Si (-2.04, 1.06, 1.08); O (-3.56, 0.85, 0.52); Si (-4.09, -0.07, 1.89); O (0.65, -3.34, -1.74); Si (1.61, -2.81, -2.98); O (2.19, -1.38, -2.38)